# Computed geometry and vibrations (isolated molecules, Å, at the energy minimum)

## C[S@](=O)[C@H](O)CO, C3H8O3S

Frequencies (harmonic, cm-1): 71, 182, 191, 218, 252, 292, 323, 395, 428, 531, 608, 696, 713, 760, 900, 945, 962, 982, 1063, 1099, 1129, 1216, 1256, 1294, 1334, 1387, 1434, 1454, 1463, 1475, 1504, 3047, 3050, 3078, 3111, 3153, 3161, 3663, 3720
Zero-point energy: 314 kJ/mol
Entropy at 298.15 K (vibrations below 60 cm^-1 counted as 60): 368.4 J/(mol K)
Rotational constants (GHz): 3.164, 1.760, 1.596

15
C[S@](=O)[C@H](O)CO C3H8O3S
H 0.536 -1.277 -1.878
C 0.045 -0.509 -1.283
H 1.762 1.058 -1.356
H -1.463 -0.940 1.155
O -0.957 1.693 0.275
O 2.067 0.575 -0.575
H 1.303 -1.009 0.437
H -0.187 -1.044 2.416
C 0.959 -0.137 -0.119
H -1.541 0.098 2.596
H -0.909 -0.901 -0.926
S 0.043 0.923 1.080
H -0.647 1.246 -1.590
C -0.877 -0.390 1.888
O -0.135 0.614 -2.118

## C[S@](=O)[C@@H](O)CO, C3H8O3S

Frequencies (harmonic, cm-1): 73, 183, 192, 232, 255, 291, 316, 378, 478, 526, 586, 707, 715, 760, 902, 950, 966, 993, 1066, 1095, 1132, 1220, 1254, 1298, 1335, 1384, 1435, 1454, 1464, 1475, 1509, 3033, 3052, 3073, 3114, 3155, 3176, 3639, 3710
Zero-point energy: 314 kJ/mol
Entropy at 298.15 K (vibrations below 60 cm^-1 counted as 60): 367.1 J/(mol K)
Rotational constants (GHz): 3.441, 1.839, 1.500

15
C[S@](=O)[C@@H](O)CO C3H8O3S
O 1.455 -0.103 -0.439
H 0.012 1.669 1.343
H -0.769 -1.356 -2.255
H 0.420 -1.717 0.241
O 0.768 1.241 1.775
C 0.494 -0.144 1.759
C -0.925 -0.299 -2.045
H 1.656 0.753 -0.034
C 0.409 -0.628 0.311
S -1.250 -0.103 -0.300
O -1.322 1.369 -0.035
H -0.427 -0.386 2.297
H -0.044 0.282 -2.302
H -1.805 0.063 -2.568
H 1.327 -0.640 2.252

## C[S@](=O)[C@H](O)C[Si](C)(C)C, C6H16O2SSi

Frequencies (harmonic, cm-1): 34, 59, 89, 109, 151, 163, 165, 174, 180, 189, 214, 223, 236, 262, 271, 303, 339, 463, 518, 607, 618, 672, 678, 687, 698, 704, 719, 737, 796, 820, 870, 874, 882, 940, 959, 986, 1068, 1138, 1171, 1208, 1288, 1289, 1296, 1309, 1325, 1353, 1427, 1456, 1457, 1461, 1462, 1463, 1469, 1471, 1474, 1479, 2998, 3025, 3027, 3028, 3030, 3049, 3085, 3107, 3108, 3108, 3111, 3114, 3129, 3158, 3161, 3615
Zero-point energy: 564 kJ/mol
Entropy at 298.15 K (vibrations below 60 cm^-1 counted as 60): 505.2 J/(mol K)
Rotational constants (GHz): 1.842, 0.480, 0.464

26
C[S@](=O)[C@H](O)C[Si](C)(C)C C6H16O2SSi
H -3.376 0.398 -0.657
H 1.118 2.498 -0.660
C -3.425 0.451 0.428
C -0.950 -0.656 0.928
C 1.688 1.773 -0.077
C -0.523 -0.330 -0.480
C 2.277 -1.196 0.401
C 1.776 -0.163 -2.440
H 1.611 -1.187 -2.781
H -1.178 0.213 2.605
H -0.769 -1.174 -1.131
H -4.461 0.482 0.752
H -1.073 0.539 -0.848
H 1.178 0.499 -3.068
H 2.747 2.009 -0.197
H 2.826 0.079 -2.613
Si 1.330 0.033 -0.636
H -2.878 1.309 0.813
H 1.420 1.899 0.971
H 2.063 -2.224 0.104
S -2.741 -1.046 1.141
O -0.663 0.397 1.800
H -0.483 -1.587 1.270
H 2.029 -1.087 1.458
O -2.895 -0.891 2.622
H 3.352 -1.038 0.295

## C[S@](=O)[C@@H](O)C[Si](C)(C)C, C6H16O2SSi

Frequencies (harmonic, cm-1): 34, 51, 88, 96, 153, 164, 167, 176, 184, 188, 208, 215, 229, 271, 273, 281, 356, 458, 538, 582, 607, 677, 678, 691, 694, 705, 714, 727, 788, 820, 868, 873, 881, 948, 962, 978, 1072, 1135, 1159, 1184, 1241, 1286, 1288, 1295, 1330, 1358, 1435, 1455, 1457, 1459, 1462, 1464, 1470, 1471, 1474, 1481, 3012, 3024, 3025, 3029, 3044, 3061, 3078, 3106, 3106, 3109, 3110, 3112, 3128, 3149, 3164, 3582
Zero-point energy: 563 kJ/mol
Entropy at 298.15 K (vibrations below 60 cm^-1 counted as 60): 506.9 J/(mol K)
Rotational constants (GHz): 1.877, 0.472, 0.467

26
C[S@](=O)[C@@H](O)C[Si](C)(C)C C6H16O2SSi
C -0.618 2.008 -2.446
C -1.716 -0.700 -1.535
H 0.640 -1.685 0.055
H 1.516 0.300 -1.102
Si -0.887 0.880 -0.981
H -1.432 2.641 0.670
H -0.091 2.917 -2.151
H 2.306 -3.274 1.220
C 0.819 -0.767 0.617
H -1.896 -1.364 -0.688
C -1.934 1.748 0.293
O -0.109 -0.696 1.661
H -2.887 2.060 -0.138
H -1.109 -1.236 -2.266
H -0.029 1.519 -3.224
H 0.326 -0.163 2.352
H 1.187 1.316 0.296
H 1.324 -2.632 2.582
C 2.273 -2.575 2.054
S 2.477 -0.909 1.424
H -2.136 1.092 1.138
H -2.680 -0.487 -2.000
H -1.570 2.307 -2.887
H 3.102 -2.762 2.731
C 0.816 0.458 -0.275
O 2.309 0.002 2.599

## C[S@](=O)C[C@@H](O)C(=O)O, C4H8O4S

Frequencies (harmonic, cm-1): 53, 95, 133, 193, 226, 239, 281, 346, 355, 384, 407, 505, 528, 650, 710, 719, 785, 839, 895, 935, 957, 990, 1060, 1071, 1122, 1176, 1245, 1275, 1323, 1342, 1386, 1438, 1450, 1458, 1475, 1488, 1814, 2997, 3047, 3054, 3126, 3154, 3165, 3242, 3668
Zero-point energy: 340 kJ/mol
Entropy at 298.15 K (vibrations below 60 cm^-1 counted as 60): 404.9 J/(mol K)
Rotational constants (GHz): 2.522, 0.908, 0.748

17
C[S@](=O)C[C@@H](O)C(=O)O C4H8O4S
H -1.866 -0.939 -2.329
C 0.991 0.293 1.869
H -0.409 1.865 2.521
H -0.951 -0.650 0.391
C -0.665 0.299 -0.063
H -0.458 -1.665 -3.150
O -0.625 2.025 1.589
H -0.842 -2.143 -1.472
C -0.859 -1.332 -2.196
O 1.794 -0.633 1.387
C 0.201 1.153 0.874
O 0.854 0.486 3.053
S 0.203 -0.018 -1.609
H 0.926 1.724 0.280
H 1.766 -0.667 0.397
O 1.500 -0.668 -1.229
H -1.559 0.870 -0.313

## C[S@](=O)C[C@H](O)[C@@H]1CO1, C5H10O3S

Frequencies (harmonic, cm-1): 55, 70, 116, 158, 211, 221, 273, 304, 346, 367, 426, 504, 622, 649, 708, 747, 794, 869, 905, 931, 952, 973, 1014, 1042, 1074, 1108, 1148, 1166, 1180, 1216, 1239, 1294, 1324, 1337, 1372, 1422, 1434, 1454, 1474, 1499, 1530, 2973, 3045, 3047, 3119, 3124, 3130, 3152, 3161, 3236, 3645
Zero-point energy: 402 kJ/mol
Entropy at 298.15 K (vibrations below 60 cm^-1 counted as 60): 412.6 J/(mol K)
Rotational constants (GHz): 3.329, 0.742, 0.667

19
C[S@](=O)C[C@H](O)[C@@H]1CO1 C5H10O3S
H -0.677 0.313 1.830
H 3.628 -1.188 1.594
C -1.446 0.736 -1.250
H 1.135 0.119 -1.180
H 3.225 -1.259 -0.142
C -2.869 0.430 -1.166
H -1.083 1.305 -2.100
O -1.312 0.430 1.105
H -3.532 0.781 -1.945
O 1.138 0.153 2.365
H -0.249 1.871 0.072
C -0.575 0.826 -0.023
H -3.296 0.253 -0.190
H 2.171 -2.075 1.063
H 0.334 -1.113 -0.159
S 1.863 0.276 1.065
O -1.924 -0.564 -1.588
C 0.648 -0.071 -0.221
C 2.820 -1.224 0.868